**Calculated effects of one substituent (isolated molecules, 298.15 K, ±0.6 kcal/mol)**

Bond dissociation enthalpy:

| substituent | molecule | product | bond dissociation enthalpy (kcal/mol) |
| --- | --- | --- | --- |
| 4-chlorophenyl | OB(O)C1=CC1c1ccc(Cl)cc1 | OB(O)C1=C[C]1c1ccc(Cl)cc1 + [H] | 90.0 |
| tert-butyl | CC(C)(C)C1C=C1B(O)O | CC(C)(C)[C]1C=C1B(O)O + [H] | 91.0 |
| H | OB(O)C1=CC1 | OB(O)C1=C[CH]1 + [H] | 95.6 |
| aminomethyl | NCC1C=C1B(O)O | NC[C]1C=C1B(O)O + [H] | 97.3 |
| cyanomethyl | N#CCC1C=C1B(O)O | N#CC[C]1C=C1B(O)O + [H] | 99.5 |
| phenoxy | OB(O)C1=CC1Oc1ccccc1 | OB(O)C1=C[C]1Oc1ccccc1 + [H] | 101.2 |

| substituent | molecule | product | bond dissociation enthalpy (kcal/mol) |
| --- | --- | --- | --- |
| amino | CC(=O)NCNC(=O)c1cccc(N)c1 | CC(=O)NCN[C]=O + Nc1c[c]ccc1 | 102.5 |
| acetyl | CC(=O)NCNC(=O)c1cccc(C(C)=O)c1 | CC(=O)NCN[C]=O + CC(=O)c1c[c]ccc1 | 102.5 |
| isopropyl | CC(=O)NCNC(=O)c1cccc(C(C)C)c1 | CC(=O)NCN[C]=O + CC(C)c1c[c]ccc1 | 102.5 |
| methyl | CC(=O)NCNC(=O)c1cccc(C)c1 | CC(=O)NCN[C]=O + Cc1c[c]ccc1 | 102.5 |
| ethyl | CCc1cccc(C(=O)NCNC(C)=O)c1 | CCc1c[c]ccc1 + CC(=O)NCN[C]=O | 102.6 |
| methoxycarbonyl | COC(=O)c1cccc(C(=O)NCNC(C)=O)c1 | COC(=O)c1c[c]ccc1 + CC(=O)NCN[C]=O | 102.6 |
| carbamoyl | CC(=O)NCNC(=O)c1cccc(C(N)=O)c1 | CC(=O)NCN[C]=O + NC(=O)c1c[c]ccc1 | 102.7 |
| aminomethyl | CC(=O)NCNC(=O)c1cccc(CN)c1 | CC(=O)NCN[C]=O + NCc1c[c]ccc1 | 102.9 |

Deprotonation enthalpy:

| substituent | molecule | product | deprotonation enthalpy (kcal/mol) |
| --- | --- | --- | --- |
| nitro | CN(Cc1ccc(N)cc1)C(=O)C[N+](=O)[O-] | CN(Cc1ccc(N)cc1)C(=O)[CH-][N+](=O)[O-] | 338.5 |
| vinyl | C=CCC(=O)N(C)Cc1ccc(N)cc1 | C=C[CH-]C(=O)N(C)Cc1ccc(N)cc1 | 357.8 |
| mercapto | CN(Cc1ccc(N)cc1)C(=O)CS | CN(Cc1ccc(N)cc1)C(=O)[CH-]S | 362.8 |
| chloro | CN(Cc1ccc(N)cc1)C(=O)CCl | CN(Cc1ccc(N)cc1)C(=O)[CH-]Cl | 363.8 |
| ethyl | CCCC(=O)N(C)Cc1ccc(N)cc1 | CC[CH-]C(=O)N(C)Cc1ccc(N)cc1 | 371.7 |
| amino | CN(Cc1ccc(N)cc1)C(=O)CN | CN(Cc1ccc(N)cc1)C(=O)[CH-]N | 371.9 |
| H | CC(=O)N(C)Cc1ccc(N)cc1 | [CH2-]C(=O)N(C)Cc1ccc(N)cc1 | 373.4 |